Geometry (calculated, isolated molecules, Å, at the energy minimum)

CS(=O)(=O)COC(=O)Cc1ccncc1, C9H11NO4S:

Rotational constants (GHz): 0.894, 0.400, 0.330

26
CS(=O)(=O)COC(=O)Cc1ccncc1
C 0.46 -0.98 2.02
S 2.15 -0.70 1.60
O 2.45 -1.42 0.40
O 2.95 -0.86 2.78
C 2.23 1.06 1.22
O 1.51 1.35 0.04
C 0.25 1.82 0.21
O -0.23 2.09 1.27
C -0.48 1.84 -1.11
C -1.05 0.46 -1.34
C -2.40 0.20 -1.11
C -2.87 -1.10 -1.27
N -2.10 -2.13 -1.64
C -0.81 -1.87 -1.85
C -0.24 -0.61 -1.72
H -0.16 -0.84 1.14
H 0.42 -2.02 2.34
H 0.17 -0.31 2.83
H 3.29 1.25 1.03
H 1.87 1.62 2.07
H -1.27 2.58 -1.06
H 0.22 2.10 -1.91
H -3.07 0.99 -0.80
H -3.91 -1.32 -1.10
H -0.19 -2.71 -2.14
H 0.82 -0.47 -1.89

CS(=O)(=O)OCC(=O)OCCO, C5H10O6S:

Rotational constants (GHz): 1.160, 0.674, 0.479

22
CS(=O)(=O)OCC(=O)OCCO
C -2.99 0.06 -1.81
S -1.61 0.29 -0.76
O -0.66 1.10 -1.45
O -2.04 0.65 0.55
O -1.06 -1.20 -0.72
C -0.81 -1.80 0.56
C 0.45 -1.29 1.24
O 0.81 -1.73 2.31
O 1.06 -0.35 0.54
C 2.20 0.27 1.15
C 2.68 1.31 0.16
O 1.73 2.32 -0.06
H -3.44 1.04 -1.96
H -3.69 -0.62 -1.33
H -2.64 -0.34 -2.75
H -1.64 -1.63 1.24
H -0.70 -2.86 0.37
H 1.89 0.73 2.08
H 2.96 -0.48 1.35
H 3.57 1.79 0.56
H 2.96 0.81 -0.77
H 0.97 1.93 -0.51

C[S@@](=O)CC(=O)OCC(F)(F)F, C5H7F3O3S:

Rotational constants (GHz): 2.109, 0.358, 0.346

19
C[S@@](=O)CC(=O)OCC(F)(F)F
C 1.46 -1.30 2.53
S 1.94 0.29 1.83
O 2.61 -0.00 0.55
C 0.25 0.88 1.42
C -0.29 0.09 0.27
O -0.77 -1.01 0.36
O -0.11 0.76 -0.88
C -0.49 0.08 -2.07
C -1.80 0.63 -2.57
F -2.16 -0.01 -3.68
F -2.77 0.48 -1.67
F -1.71 1.93 -2.85
H 0.88 -1.86 1.81
H 2.39 -1.80 2.77
H 0.89 -1.12 3.44
H 0.36 1.93 1.16
H -0.37 0.76 2.30
H -0.60 -0.99 -1.89
H 0.28 0.27 -2.81

C[S@@](=O)CC(=O)OCCN, C5H11NO3S:

Rotational constants (GHz): 1.837, 0.792, 0.698

21
C[S@@](=O)CC(=O)OCCN
C 0.61 -2.46 -1.56
S -0.84 -2.27 -0.53
O -0.36 -1.95 0.84
C -1.47 -0.72 -1.25
C -0.55 0.43 -0.90
O 0.49 0.65 -1.46
O -1.05 1.11 0.13
C -0.22 2.16 0.68
C 0.41 1.68 1.98
N 1.30 0.54 1.86
H 1.23 -1.58 -1.48
H 0.29 -2.62 -2.59
H 1.12 -3.34 -1.19
H -2.46 -0.57 -0.83
H -1.52 -0.85 -2.33
H 0.53 2.44 -0.05
H -0.89 3.00 0.86
H -0.38 1.41 2.68
H 0.95 2.52 2.41
H 2.00 0.71 1.15
H 0.79 -0.29 1.59

C[S@@](=O)CC(=O)OCc1ccc(N)cc1, C10H13NO3S:

Rotational constants (GHz): 0.841, 0.334, 0.279

28
C[S@@](=O)CC(=O)OCc1ccc(N)cc1
C 0.17 2.24 -0.47
S 1.00 3.15 0.84
O 0.61 4.57 0.67
C -0.04 2.54 2.21
C 0.04 1.04 2.30
O 1.04 0.44 2.61
O -1.12 0.47 1.95
C -1.08 -0.98 1.80
C -0.55 -1.34 0.45
C 0.80 -1.64 0.26
C 1.29 -1.90 -1.01
C 0.45 -1.86 -2.13
N 0.96 -2.05 -3.41
C -0.90 -1.55 -1.94
C -1.39 -1.30 -0.67
H 0.38 1.17 -0.38
H -0.90 2.44 -0.43
H 0.59 2.62 -1.40
H -1.05 2.90 2.03
H 0.38 2.99 3.10
H -2.11 -1.28 1.92
H -0.47 -1.39 2.60
H 1.47 -1.65 1.11
H 2.34 -2.12 -1.15
H 1.81 -2.59 -3.45
H 0.29 -2.36 -4.09
H -1.56 -1.52 -2.79
H -2.44 -1.06 -0.54

C[S@@](=O)CC(=O)OCc1cccs1, C8H10O3S2:

Rotational constants (GHz): 1.019, 0.423, 0.369

23
C[S@@](=O)CC(=O)OCc1cccs1
C -1.51 -0.74 1.33
S -0.26 -0.84 2.62
O -0.81 -1.73 3.67
C 0.91 -1.89 1.69
C 1.24 -1.32 0.35
O 0.99 -1.84 -0.71
O 1.82 -0.11 0.48
C 1.99 0.63 -0.75
C 0.70 1.24 -1.17
C -0.21 0.76 -2.08
C -1.37 1.56 -2.17
C -1.33 2.64 -1.33
S 0.11 2.68 -0.42
H -1.14 -0.15 0.49
H -1.78 -1.75 1.01
H -2.36 -0.25 1.78
H 1.79 -1.96 2.32
H 0.44 -2.87 1.59
H 2.74 1.37 -0.51
H 2.35 -0.04 -1.52
H -0.04 -0.15 -2.64
H -2.20 1.36 -2.84
H -2.08 3.41 -1.20